Bond dissociation enthalpy by substituent (computed, isolated molecules, 298.15 K, from a machine-learned potential, ±0.02 eV)

| substituent | molecule | product | bond dissociation enthalpy (eV) |
| --- | --- | --- | --- |
| trimethylsilyl | C[Si](C)(C)C(O)(O)CC1CO1 | C[Si](C)(C)C([O])(O)CC1CO1 + [H] | 4.013 |
| amino | NC(O)(O)CC1CO1 | NC([O])(O)CC1CO1 + [H] | 4.579 |
| dimethylamino | CN(C)C(O)(O)CC1CO1 | CN(C)C([O])(O)CC1CO1 + [H] | 4.592 |
| H | OC(O)CC1CO1 | [O]C(O)CC1CO1 + [H] | 4.655 |
| allyl | C=CCC(O)(O)CC1CO1 | C=CCC([O])(O)CC1CO1 + [H] | 4.713 |
| chloromethyl | OC(O)(CCl)CC1CO1 | [O]C(O)(CCl)CC1CO1 + [H] | 4.739 |
| fluoro | OC(O)(F)CC1CO1 | [O]C(O)(F)CC1CO1 + [H] | 4.960 |

| substituent | molecule | product | bond dissociation enthalpy (eV) |
| --- | --- | --- | --- |
| hydroxy | COC(=O)CN(C)C(=O)CO | COC(=O)CN(C)C(=O)[CH]O + [H] | 3.696 |
| phenyl | COC(=O)CN(C)C(=O)Cc1ccccc1 | COC(=O)CN(C)C(=O)[CH]c1ccccc1 + [H] | 3.802 |
| cyano | COC(=O)CN(C)C(=O)CC#N | COC(=O)CN(C)C(=O)[CH]C#N + [H] | 4.008 |
| carboxy | COC(=O)CN(C)C(=O)CC(=O)O | COC(=O)CN(C)C(=O)[CH]C(=O)O + [H] | 4.054 |
| ethyl | CCCC(=O)N(C)CC(=O)OC | CC[CH]C(=O)N(C)CC(=O)OC + [H] | 4.115 |
| bromo | COC(=O)CN(C)C(=O)CBr | COC(=O)CN(C)C(=O)[CH]Br + [H] | 4.136 |
| chloromethyl | COC(=O)CN(C)C(=O)CCCl | COC(=O)CN(C)C(=O)[CH]CCl + [H] | 4.168 |
| methylsulfonyl | COC(=O)CN(C)C(=O)CS(C)(=O)=O | COC(=O)CN(C)C(=O)[CH]S(C)(=O)=O + [H] | 4.367 |

| substituent | molecule | product | bond dissociation enthalpy (eV) |
| --- | --- | --- | --- |
| 4-aminophenyl | Nc1ccc(C(N)(O)CF)cc1 | N[C](CF)c1ccc(N)cc1 + [OH] | 3.730 |
| methylsulfonyl | CS(=O)(=O)C(N)(O)CF | CS(=O)(=O)[C](N)CF + [OH] | 3.811 |
| mercapto | NC(O)(S)CF | N[C](S)CF + [OH] | 3.900 |
| H | NC(O)CF | N[CH]CF + [OH] | 4.039 |
| 2-oxopropyl | CC(=O)CC(N)(O)CF | CC(=O)C[C](N)CF + [OH] | 4.100 |
| aminomethyl | NCC(N)(O)CF | NC[C](N)CF + [OH] | 4.101 |